Computed positions (Å) and forces (eV/Å, ±0.009), distorted molecules. Atoms in the order of the SMILES, hydrogens last

# Fc1cccc(/C=C/c2ccco2)c1

Energy above the relaxed shape: 5.745 eV

Positions:
F1 2.240 3.805 2.254
C2 2.116 2.440 2.052
C3 3.161 1.525 2.363
C4 2.876 0.244 2.078
C5 1.997 -0.245 1.151
C6 0.867 0.794 0.821
C7 -0.219 0.414 -0.132
C8 -0.457 -0.718 -0.386
C9 -1.725 -1.221 -1.367
C10 -1.975 -2.453 -1.905
C11 -3.211 -2.134 -2.691
C12 -3.404 -0.723 -2.531
O13 -2.332 -0.138 -1.755
C14 1.122 2.039 1.098
H15 3.898 1.858 3.115
H16 3.749 -0.594 2.308
H17 1.749 -1.163 0.935
H18 -0.938 1.092 -0.327
H19 0.114 -1.660 -0.369
H20 -1.541 -3.286 -1.832
H21 -3.733 -2.798 -3.232
H22 -4.180 -0.119 -2.894
H23 0.205 2.842 0.965

Forces:
F1 -0.115 -1.814 0.234
C2 1.500 0.124 -2.115
C3 -1.818 4.582 2.242
C4 4.069 -6.319 -1.291
C5 -3.529 8.105 1.429
C6 2.766 -5.757 -2.461
C7 4.248 9.145 5.332
C8 -4.699 -15.421 -6.622
C9 6.760 0.576 3.652
C10 -5.860 8.423 -1.419
C11 3.244 5.048 3.128
C12 1.438 -3.025 -0.319
O13 -4.603 -1.647 -2.050
C14 -2.502 6.443 3.014
H15 -0.177 -0.450 -0.801
H16 -2.196 2.253 -0.018
H17 -0.415 -4.928 -0.979
H18 -1.945 2.699 -0.761
H19 0.364 0.884 1.056
H20 3.365 -6.169 0.932
H21 -2.033 -1.877 -1.802
H22 -0.475 0.937 -0.289
H23 2.611 -1.811 -0.094

# O=[N+]([O-])C[C@H](Cl)C1CCC1

Energy above the relaxed shape: 6.603 eV

Positions:
O1 -2.198 0.971 -1.552
N2 -1.081 0.637 -1.957
O3 -0.976 -0.021 -2.964
C4 0.340 1.570 -1.518
C5 0.377 1.341 -0.185
Cl6 1.827 2.204 0.485
C7 0.477 -0.264 0.331
C8 -0.597 -1.114 0.174
C9 0.071 -1.718 1.531
C10 0.640 -0.633 1.813
H11 0.988 1.026 -1.996
H12 0.218 2.615 -1.762
H13 -0.559 1.520 0.542
H14 1.651 -0.565 -0.272
H15 -0.799 -1.700 -0.587
H16 -1.425 -0.689 0.350
H17 -0.805 -2.091 2.237
H18 0.685 -2.684 1.371
H19 1.652 -0.662 2.113
H20 0.170 0.086 2.353

Forces:
O1 1.221 -0.029 1.296
N2 -1.058 3.080 -1.754
O3 1.298 -1.063 -0.145
C4 -5.796 1.329 -1.611
C5 -1.139 -3.317 9.783
Cl6 -0.499 -0.163 -0.112
C7 9.222 5.769 -3.630
C8 3.393 -4.676 2.870
C9 -10.109 -15.360 -1.945
C10 7.850 11.061 0.047
H11 3.793 -2.450 -3.099
H12 -0.371 -0.068 -0.740
H13 1.769 0.986 -2.162
H14 -3.524 0.210 1.536
H15 -0.098 -2.869 -4.059
H16 -6.270 3.312 2.152
H17 1.737 0.458 -0.963
H18 -0.756 1.790 -0.116
H19 1.077 0.159 0.650
H20 -1.740 1.840 2.000

# FC(F)(F)/C=C/C=C\S

Energy above the relaxed shape: 0.262 eV

Positions:
F1 -0.218 -2.117 -2.899
C2 0.149 -0.756 -2.463
F3 -0.910 0.028 -2.678
F4 1.124 -0.343 -3.287
C5 0.600 -0.747 -1.045
C6 -0.003 -0.024 -0.096
C7 0.432 -0.015 1.284
C8 -0.151 0.705 2.257
S9 -1.535 1.749 2.005
H10 1.456 -1.375 -0.838
H11 -0.857 0.584 -0.368
H12 1.285 -0.627 1.548
H13 0.230 0.663 3.267
H14 -1.635 2.149 3.274

Forces:
F1 0.848 3.144 0.974
C2 -0.542 -1.634 -0.851
F3 0.269 -0.616 -0.040
F4 -0.449 -0.520 0.185
C5 -0.089 -0.385 -0.212
C6 -0.030 -0.012 -0.034
C7 0.031 0.030 0.012
C8 -0.025 0.011 -0.025
S9 0.021 -0.012 0.007
H10 0.002 0.003 -0.008
H11 -0.025 -0.001 0.009
H12 -0.012 0.002 -0.010
H13 0.003 -0.009 -0.002
H14 -0.001 -0.001 -0.004

# FC(F)COCS

Energy above the relaxed shape: 6.774 eV

Positions:
F1 -1.488 -0.368 -2.524
C2 -0.481 0.116 -1.966
F3 -0.543 1.405 -2.197
C4 -0.480 -0.189 -0.452
O5 0.613 0.431 0.322
C6 0.464 0.461 1.508
S7 0.617 -1.178 2.314
H8 0.322 -0.214 -2.374
H9 -1.523 0.587 -0.043
H10 -0.896 -0.896 -0.387
H11 1.567 0.858 1.957
H12 -0.187 0.845 2.084
H13 1.741 -1.688 2.092

Forces:
F1 -4.622 -2.994 -1.856
C2 -0.022 2.864 5.471
F3 0.390 2.805 -0.057
C4 4.887 22.461 -1.435
O5 -0.989 -1.373 -12.938
C6 10.068 -2.859 8.663
S7 -3.929 -0.801 1.807
H8 5.555 -2.325 -2.826
H9 2.620 -1.976 -1.293
H10 -8.118 -18.752 3.297
H11 -2.854 -0.054 -0.961
H12 -5.705 3.312 3.055
H13 2.720 -0.307 -0.928